Calculated electron affinities of radicals (isolated molecules, 298.15 K, ±0.5 kcal/mol):

{"radical": "COCC#CC[CH]C(C)=O", "anion": "COCC#CC[CH-]C(C)=O", "electron_affinity_kcal_per_mol": 46.0}
{"radical": "[CH2]C(=O)CCC#CCOC", "anion": "[CH2-]C(=O)CCC#CCOC", "electron_affinity_kcal_per_mol": 47.8}
{"radical": "CC([O])C(C)O", "anion": "CC([O-])C(C)O", "electron_affinity_kcal_per_mol": 57.2}